Distorted molecules: calculated positions (Å) and forces (eV/Å, ±0.009); atoms in the order of the SMILES, hydrogens last

F[C@H]1CCN=N1:

Energy above the relaxed shape: 2.673 eV

atom  x (Å)   y (Å)   z (Å)   Fx (eV/Å)  Fy (eV/Å)  Fz (eV/Å)
F1    -1.506  -1.238  0.926   -4.337     -2.664     5.111
C2    -0.755  -0.948  -0.013  4.374      5.860      -0.390
C3    -0.676  0.708   0.007   5.647      -4.895     -5.537
C4    1.078   0.847   -0.219  -4.802     -2.579     1.894
N5    1.466   -0.713  0.296   7.171      6.958      -0.795
N6    0.623   -1.470  0.312   -6.538     -4.539     0.009
H7    -1.036  -1.386  -0.874  -1.029     -1.190     -3.299
H8    -0.813  1.125   0.881   -1.492     1.774      4.327
H9    -1.167  1.047   -0.862  -0.671     0.864      -0.517
H10   1.238   0.924   -1.273  0.836      0.358      -0.210
H11   1.371   1.563   0.539   0.842      0.053      -0.590

FCC1=C[C@H]1C1CCC1:

Energy above the relaxed shape: 0.394 eV

atom  x (Å)   y (Å)   z (Å)   Fx (eV/Å)  Fy (eV/Å)  Fz (eV/Å)
F1    0.755   2.669   -3.191  0.024      0.227      0.744
C2    0.565   2.447   -1.813  -0.743     -0.788     -1.237
C3    -0.253  1.222   -1.653  0.071      0.203      0.751
C4    -0.909  0.187   -2.068  0.047      0.399      0.129
C5    -0.810  0.309   -0.565  1.192      -0.127     -0.585
C6    0.120   -0.594  0.226   -2.635     -0.218     0.328
C7    -0.555  -1.819  0.929   -0.319     -0.825     -0.213
C8    0.442   -1.615  2.106   -4.327     1.651      0.907
C9    0.550   -0.181  1.618   3.008      1.194      0.055
H10   0.073   3.310   -1.371  -0.006     0.075      -0.080
H11   1.527   2.291   -1.364  0.537      0.058      0.218
H12   -1.288  -0.345  -2.911  -0.108     -0.258     -0.138
H13   -1.662  0.664   -0.015  -0.433     0.077      0.280
H14   0.890   -0.974  -0.379  1.293      -0.172     -0.807
H15   -1.610  -1.620  1.197   0.594      0.100      0.019
H16   -0.530  -2.809  0.443   0.019      0.453      -0.034
H17   1.269   -2.171  1.957   2.844      -1.685     -0.278
H18   -0.007  -1.747  3.105   0.539      -0.136     -0.329
H19   -0.150  0.506   2.054   -0.488     0.103      0.337
H20   1.580   0.287   1.705   -1.110     -0.330     -0.069

CCSCc1ccc(Cl)cc1:

Energy above the relaxed shape: 0.485 eV

atom  x (Å)   y (Å)   z (Å)   Fx (eV/Å)  Fy (eV/Å)  Fz (eV/Å)
C1    -1.892  2.075   -0.970  0.869      2.364      -1.281
C2    -0.506  2.228   -0.354  -1.019     -0.157     1.761
S3    0.853   1.872   -1.386  0.940      -0.563     -1.148
C4    0.653   0.039   -1.667  0.845      1.945      -0.042
C5    0.637   -0.650  -0.378  0.952      -1.090     0.347
C6    1.804   -0.783  0.413   -0.562     0.551      -0.737
C7    1.773   -1.506  1.580   1.614      0.349      0.638
C8    0.627   -2.124  2.012   -2.428     -0.163     -0.803
Cl9   0.615   -3.007  3.481   0.104      -0.201     0.384
C10   -0.580  -2.043  1.266   3.708      1.988      -1.698
C11   -0.505  -1.293  0.016   -0.356     -1.716     3.165
H12   -2.694  2.366   -0.319  -0.249     -0.010     0.613
H13   -1.941  2.794   -1.844  -0.072     -1.000     0.714
H14   -2.041  1.090   -1.310  -0.297     -1.154     -0.469
H15   -0.320  3.247   0.002   -0.151     -0.083     -0.175
H16   -0.440  1.597   0.552   0.016      0.197      -0.288
H17   -0.237  -0.100  -2.219  -0.948     -0.281     -0.522
H18   1.491   -0.186  -2.323  0.121      -0.193     0.177
H19   2.710   -0.275  0.088   -0.149     -0.160     0.147
H20   2.677   -1.557  2.205   -0.505     -0.092     -0.378
H21   -1.429  -2.534  1.585   -1.624     -0.815     0.486
H22   -1.398  -1.300  -0.541  -0.809     0.282      -0.891